Enthalpies of homolysis, calculated (isolated molecules, 298.15 K, from a machine-learned potential, ±0.02 eV)

**CSCS(=O)(=O)NCCl**

bond: radicals formed | enthalpy of homolysis (eV)
- N-H: CSCS(=O)(=O)[N]CCl + hydrogen atom, [H] | 4.631
- C-H: CSCS(=O)(=O)N[CH]Cl + hydrogen atom, [H] | 4.203
- C-H: [CH2]SCS(=O)(=O)NCCl + hydrogen atom, [H] | 4.163
- C-H: CS[CH]S(=O)(=O)NCCl + hydrogen atom, [H] | 4.097
- C-N: CSCS([NH])(=O)=O + [CH2]Cl | 3.984
- C-Cl: [CH2]NS(=O)(=O)CSC + chlorine atom, [Cl] | 3.516
- C-S: C[S] + [CH2]S(=O)(=O)NCCl | 3.307
- C-S: methyl radical, [CH3] + O=S(=O)(C[S])NCCl | 3.302
- N-S: CSC[S](=O)=O + [NH]CCl | 3.289
- C-S: [CH2]SC + O=[S](=O)NCCl | 2.988

**CSCS(=O)(=O)NCF**

- C-F: [CH2]NS(=O)(=O)CSC + fluorine atom, [F] | 4.883
- N-H: CSCS(=O)(=O)[N]CF + hydrogen atom, [H] | 4.642
- C-H: CSCS(=O)(=O)N[CH]F + hydrogen atom, [H] | 4.472
- C-N: CSCS([NH])(=O)=O + [CH2]F | 4.275
- C-H: [CH2]SCS(=O)(=O)NCF + hydrogen atom, [H] | 4.162
- C-H: CS[CH]S(=O)(=O)NCF + hydrogen atom, [H] | 4.094
- C-S: C[S] + [CH2]S(=O)(=O)NCF | 3.308
- C-S: methyl radical, [CH3] + O=S(=O)(C[S])NCF | 3.305
- N-S: CSC[S](=O)=O + [NH]CF | 3.290
- C-S: [CH2]SC + O=[S](=O)NCF | 2.997